Relaxed molecules: calculated positions (Å); atoms in no particular order

{"atoms": ["C", "C", "H", "C", "H", "H", "N", "H", "H", "C", "H", "C", "H", "O", "H", "N"],
 "positions": [[-1.346, -0.535, 0.193], [1.547, -0.638, -0.949], [1.526, 1.246, 0.099], [-2.056, 0.114, -0.918], [2.029, -1.199, -0.151], [0.811, 1.212, 2.084], [-2.578, 0.626, -1.813], [-2.001, -0.607, 1.06], [0.863, -1.302, -1.475], [-0.1, 0.628, 1.893], [2.306, -0.32, -1.66], [0.821, 0.576, -0.391], [0.349, 1.138, -1.201], [-0.913, 0.373, 2.755], [-1.07, -1.543, -0.119], [-0.188, 0.23, 0.593]]}

Bonds of each atom but hydrogen, with their lengths:
C1: C4 1.470, H8 1.089, H15 1.091, N16 1.444
C2: H5 1.088, H9 1.089, H11 1.088, C12 1.521
C4: C1 1.470, N7 1.156
N7: C4 1.156
C10: H6 1.099, O14 1.212, N16 1.362
C12: C2 1.521, H3 1.089, H13 1.093, N16 1.451
O14: C10 1.212
N16: C1 1.444, C10 1.362, C12 1.451

Double bond: C10=O14
Triple bond: C4#N7

SMILES: CCN(C=O)CC#N

Atoms in the order of the SMILES: C2, C12, N16, C10, O14, C1, C4, N7


{"atoms": ["H", "H", "F", "F", "N", "C", "C", "H", "H", "C", "C", "O", "H", "C", "C"],
 "positions": [[-0.446, 0.932, -1.444], [-3.868, -0.706, 0.488], [2.182, -0.926, -1.084], [2.108, 1.247, -0.941], [0.054, 2.133, 1.785], [-1.831, -0.27, -0.404], [1.948, 0.101, -0.243], [2.668, 0.066, 0.571], [-0.176, -0.811, -1.577], [-0.485, -0.012, -0.904], [-2.905, -0.512, 0.085], [0.458, -1.148, 1.04], [-0.466, -1.326, 1.248], [0.507, 0.021, 0.269], [0.255, 1.214, 1.113]]}

Bonds of each atom but hydrogen, with their lengths:
F3: C7 1.348
F4: C7 1.351
N5: C15 1.156
C6: C10 1.459, C11 1.205
C7: F3 1.348, F4 1.351, H8 1.087, C14 1.531
C10: H1 1.088, C6 1.459, H9 1.089, C14 1.537
C11: H2 1.062, C6 1.205
O12: H13 0.964, C14 1.401
C14: C7 1.531, C10 1.537, O12 1.401, C15 1.483
C15: N5 1.156, C14 1.483

Triple bonds: N5#C15, C6#C11

SMILES: C#CC[C@](O)(C#N)C(F)F

Atoms in the order of the SMILES: C11, C6, C10, C14, O12, C15, N5, C7, F4, F3


{"atoms": ["C", "N", "H", "H", "H", "C", "H", "H", "H", "H", "H", "C", "N", "H", "C", "C", "H", "H", "H", "C", "C", "C", "O", "C", "C", "H", "H"],
 "positions": [[0.328, 0.596, 3.851], [-0.929, -0.041, -4.797], [-0.656, 0.899, 3.475], [1.483, -1.056, -1.073], [-0.448, -0.774, -5.289], [-1.712, 0.495, -2.562], [1.138, -1.073, -3.489], [-1.044, 0.394, 1.39], [1.475, 1.882, 2.569], [0.192, -1.281, 3.534], [1.961, 0.115, 0.78], [-0.764, -0.077, -3.41], [0.394, -1.186, 1.556], [-1.887, 0.03, -5.095], [0.576, -0.618, -1.472], [-0.201, -0.027, 0.858], [0.551, 1.229, 4.708], [-2.609, 0.933, -2.98], [2.35, 0.484, 3.188], [-0.37, -0.05, -0.616], [0.387, -0.632, -2.845], [1.39, 0.813, 2.782], [0.299, -0.733, 4.324], [1.137, 0.086, 1.484], [-1.514, 0.501, -1.188], [0.742, -1.846, 0.869], [-2.268, 0.94, -0.547]]}

Bonds of each atom but hydrogen, with their lengths:
C1: H3 1.096, H17 1.089, C22 1.522, O23 1.411
N2: H5 1.005, C12 1.397, H14 1.006
C6: C12 1.395, H18 1.082, C25 1.388
C12: N2 1.397, C6 1.395, C21 1.397
N13: C16 1.478, C24 1.475, H26 1.014
C15: H4 1.083, C20 1.397, C21 1.386
C16: H8 1.082, N13 1.478, C20 1.484, C24 1.482
C20: C15 1.397, C16 1.484, C25 1.393
C21: H7 1.083, C12 1.397, C15 1.386
C22: C1 1.522, H9 1.093, H19 1.093, C24 1.509
O23: C1 1.411, H10 0.967
C24: H11 1.084, N13 1.475, C16 1.482, C22 1.509
C25: C6 1.388, C20 1.393, H27 1.083

Aromatic bonds: C6:C12, C6:C25, C12:C21, C15:C20, C15:C21, C20:C25

SMILES: Nc1ccc([C@H]2N[C@@H]2CCO)cc1

Atoms in the order of the SMILES: N2, C12, C21, C15, C20, C16, N13, C24, C22, C1, O23, C25, C6


{"atoms": ["H", "H", "O", "C", "C", "C", "C", "O", "H", "H", "C", "H", "H", "H", "H", "C", "O", "H", "O", "H", "H", "H", "H", "C", "H", "O", "C"],
 "positions": [[-0.171, -4.325, 2.125], [0.063, 3.979, -0.858], [-0.4, -1.92, 1.151], [0.651, 1.927, -0.759], [-0.408, 3.016, -0.662], [0.056, 0.526, -0.709], [-0.754, -4.516, 1.229], [1.572, 2.12, 0.309], [-0.462, 0.347, 0.235], [-1.762, -4.135, 1.369], [0.606, -1.981, -1.047], [-1.964, 3.774, 0.604], [1.446, -2.605, -1.343], [-0.144, -2.015, -1.84], [-0.769, -5.572, 0.996], [-0.029, -2.555, 0.198], [-0.14, -3.883, 0.096], [-1.148, 2.845, -1.448], [2.283, -0.333, -0.79], [-1.513, 2.115, 0.968], [1.18, 2.04, -1.711], [-0.685, 0.397, -1.503], [0.55, 3.146, 1.644], [1.091, -0.559, -0.841], [2.257, 1.451, 0.199], [-0.289, 3.614, 1.708], [-1.114, 3.096, 0.685]]}

Bonds of each atom but hydrogen, with their lengths:
O3: C16 1.204
C4: C5 1.522, C6 1.523, O8 1.423, H21 1.095
C5: H2 1.090, C4 1.522, H18 1.093, C27 1.523
C6: C4 1.523, H9 1.092, H22 1.094, C24 1.505
C7: H1 1.086, H10 1.087, H15 1.082, O17 1.436
O8: C4 1.423, H25 0.964
C11: H13 1.087, H14 1.092, C16 1.511, C24 1.516
C16: O3 1.204, C11 1.511, O17 1.337
O17: C7 1.436, C16 1.337
O19: C24 1.214
C24: C6 1.505, C11 1.516, O19 1.214
O26: H23 0.963, C27 1.413
C27: C5 1.523, H12 1.090, H20 1.096, O26 1.413

Double bonds: O3=C16, O19=C24

C4 [C@H]: H21, O8, C5 anticlockwise seen from C6

SMILES: COC(=O)CC(=O)C[C@H](O)CCO

Atoms in the order of the SMILES: C7, O17, C16, O3, C11, C24, O19, C6, C4, O8, C5, C27, O26